## Heats of reaction (calculated, gas phase, 298.15 K, ±0.6 kcal/mol)

reaction: heat of reaction (kcal/mol) | ΔG (kcal/mol)
- CC#CC(O)C=CC=O + Cl → CC#CC(O)CC(Cl)C=O: -12.1 | -1.2
- CC#CC(O)C=CC=O + ClCl → CC#CC(O)(Cl)C=CC=O + Cl: -30.7 | -29.9
- CC(=O)C(=O)C=CCO → CC(=O)C(=O)C=CC=O + [H][H]: 17.1 | 8.4
- CC(=O)C(=O)C=CCO + CO → COC(C)(O)C(=O)C=CCO: -12.4 | 1.1
- CC(O)C=CC(=O)C#N + Br → CC(O)CC(Br)C(=O)C#N: -12.4 | -1.4
- CC(O)C=CC(=O)Cl + O → CC(O)C(O)CC(=O)Cl: -11.7 | 0.0
- CC(O)C=CC(=O)Cl + Br → CC(O)C(Br)CC(=O)Cl: -16.7 | -5.6
- CN(C)C(=O)C=CCO + O → CN(C)C(=O)C(O)CCO: -12.8 | -0.7
- CN(C)C(=O)C=CCO + Br → CN(C)C(=O)C(Br)CCO: -16.0 | -4.9
- COCC(=O)C=CCO + O → COCC(=O)C(O)CCO: -11.8 | 0.7
- COCC(=O)C=CCO + C#N → COCC(O)(C#N)C=CCO: -10.5 | 1.1
- CP(C)C(=O)C=CCO + Cl → CP(C)C(=O)C(Cl)CCO: -12.4 | -1.5
- CP(C)C(=O)C=CCO + O → CP(C)C(=O)CC(O)CO: -13.6 | -1.6
- CP(C)C(O)C=CC=O + NO → CP(C)C(O)C=CC=NO + O: -13.5 | -11.8
- CP(C)C(O)C=CC=O + Br → CP(C)C(O)C(Br)CC=O: -14.5 | -3.4